Computed isomers (isolated molecules, 298.15 K):

C7H11N5O2 (±3 kJ/mol):

| isomer | enthalpy above the lowest of these (kJ/mol) |
| --- | --- |
| Cc1nn(C(N)=O)c(C(N)=O)c1CN | 0.0 |
| NCNCc1nnccc1O/C=N\O | 433.7 |

C15H26N2O5S (±1.4 kJ/mol):

| isomer | enthalpy above the lowest of these (kJ/mol) |
| --- | --- |
| NC(=O)[C@H]1[C@@H](N)CC[C@H]2C[C@H](O)OC[C@@]21CSC1COCOC1 | 0.0 |
| NC(=O)[C@H]1[C@H](N)CC[C@H]2C[C@H](O)OC[C@]21CSC1COCOC1 | 7.3 |
| NC(=O)[C@H]1[C@@H](N)CC[C@H]2C[C@H](O)OC[C@]21CSC1COCOC1 | 8.6 |
| NC(=O)[C@H]1[C@@H](N)CC[C@@H]2C[C@H](O)OC[C@@]21CSC1COCOC1 | 20.3 |

C16H22N4O2S (±1.4 kJ/mol):

| isomer | enthalpy above the lowest of these (kJ/mol) |
| --- | --- |
| O=C(N[C@H]1CN[C@H](/C=N/O)[C@H]2CCSCN[C@@H]21)c1ccccc1 | 0.0 |
| O=C(N[C@H]1CN[C@H](/C=N\O)[C@H]2CCSCN[C@@H]21)c1ccccc1 | 0.3 |
| O=C(N[C@H]1CN[C@H](/C=N\O)[C@@H]2CCSCN[C@H]21)c1ccccc1 | 5.6 |
| O=C(N[C@H]1CN[C@H](/C=N/O)[C@@H]2CCSCN[C@H]21)c1ccccc1 | 7.0 |

C9H11N5O3 (±1.1 kJ/mol):

| isomer | enthalpy above the lowest of these (kJ/mol) |
| --- | --- |
| O/N=C/c1cnnnc1/N=C/[C@H]1CCOCO1 | 0.0 |
| O/N=C/c1cnnnc1/N=C\[C@H]1CCOCO1 | 5.1 |
| O/N=C\c1cnnnc1/N=C/[C@H]1CCOCO1 | 7.1 |
| O/N=C\c1cnnnc1/N=C\[C@H]1CCOCO1 | 12.4 |

C11H13F2NOS (±1.1 kJ/mol):

| isomer | enthalpy above the lowest of these (kJ/mol) |
| --- | --- |
| CC(C)c1cc(/C(=C\O)C(F)F)ncc1S | 0.0 |
| CC(C)c1cc(/C(=C/O)C(F)F)ncc1S | 31.8 |

C13H20F3NO4 (±1.3 kJ/mol):

| isomer | enthalpy above the lowest of these (kJ/mol) |
| --- | --- |
| CC(=O)[C@H](C)O[C@@H]1N[C@]2(C)[C@H](C[C@H]1OC(F)(F)F)C[C@@H]2O | 0.0 |
| CC(=O)[C@H](C)O[C@H]1N[C@@]2(C)[C@H](C[C@@H]2O)C[C@@H]1OC(F)(F)F | 4.0 |
| CC(=O)[C@H](C)O[C@H]1N[C@@]2(C)[C@@H](C[C@H]1OC(F)(F)F)C[C@@H]2O | 5.0 |
| CC(=O)[C@H](C)O[C@H]1N[C@]2(C)[C@@H](C[C@H]1OC(F)(F)F)C[C@@H]2O | 53.3 |

C9H20O (±1.9 kJ/mol):

| isomer | enthalpy above the lowest of these (kJ/mol) |
| --- | --- |
| CC(C)CC(O)CC(C)C | 0.0 |
| C[C@H](CCO)CC(C)(C)C | 14.9 |
| COC[C@H](C)CC(C)(C)C | 51.7 |

C11H11F3 (±1 kJ/mol):

| isomer | enthalpy above the lowest of these (kJ/mol) |
| --- | --- |
| C/C(=C\c1ccc(C)cc1)C(F)(F)F | 0.0 |
| C/C(=C/c1ccc(C)cc1)C(F)(F)F | 8.3 |